Geometry, calculated (gas phase, Å, at the energy minimum)

CC(=O)N1CC[C@H](F)CC1=O, C7H10FNO2

21
C7H10FNO2
H -2.269 1.501 0.583
H -0.002 -0.460 -3.094
H -0.963 -1.849 -2.663
N 0.207 -0.474 -0.356
C 0.944 -0.502 0.920
C -0.942 0.293 -0.522
H 1.964 -0.789 0.689
H 0.693 -2.102 -3.271
F -1.198 0.312 2.556
O -1.712 0.146 -1.445
C -1.192 1.412 0.473
H 0.525 -1.282 1.554
C -0.519 1.281 1.814
C 0.907 0.830 1.636
O 1.471 -2.249 -0.948
C 0.051 -1.460 -2.675
C 0.621 -1.456 -1.288
H -0.839 2.326 -0.012
H 1.447 1.588 1.066
H -0.591 2.210 2.378
H 1.396 0.725 2.604

Rotational constants (GHz): 1.939, 0.859, 0.667

CNc1nc(C#N)c([Si](C)(C)C)s1, C8H13N3SSi

26
C8H13N3SSi
H 3.853 -2.853 -0.434
C 0.305 -0.978 -0.724
C -2.198 1.644 -1.330
H -0.704 2.984 1.269
H -1.462 2.368 -1.680
H -2.293 0.862 -2.085
N -1.443 -2.049 -2.306
H -2.390 2.802 1.746
H -2.649 -0.768 1.847
S 1.377 0.491 0.991
H -3.044 -1.144 0.167
N 1.604 -1.437 -0.707
H 4.097 -0.235 0.879
H 5.341 -1.996 -0.003
C 2.286 -0.748 0.164
H -3.161 2.151 -1.248
H -3.925 0.127 1.016
C -1.456 2.261 1.586
Si -1.700 0.922 0.311
C -0.637 -1.592 -1.610
N 3.591 -0.992 0.457
H -1.145 1.847 2.546
H 4.400 -1.508 -1.434
C 4.341 -1.884 -0.411
C -0.043 0.060 0.102
C -2.944 -0.335 0.891

Rotational constants (GHz): 1.014, 0.425, 0.332

C/N=C(/COC)Cc1ccc(C(F)(F)F)cc1, C12H14F3NO

31
C12H14F3NO
C 1.917 2.128 0.710
C 1.137 -3.377 -0.400
H 1.423 -3.964 0.467
O -0.046 -2.685 -0.068
F 3.251 3.722 -0.391
C 1.948 0.913 1.383
C 0.827 0.091 1.369
F 4.242 2.385 0.981
H 0.300 -1.225 -1.481
C -1.685 -1.089 -0.701
H -3.552 0.833 -0.899
H -4.519 -0.185 -1.967
H 2.841 0.609 1.907
H -4.345 -0.616 -0.267
H 0.977 -4.045 -1.251
C 3.101 3.046 0.755
H -1.433 -1.211 1.399
C -1.541 -0.424 0.652
C -3.826 -0.198 -1.131
F 2.984 3.961 1.729
H 0.753 3.468 -0.496
C -0.501 -1.902 -1.152
C -0.329 0.473 0.694
H 0.851 -0.863 1.878
C 0.770 2.524 0.029
C -0.343 1.696 0.022
H 1.941 -2.678 -0.649
H -2.435 0.148 0.889
H -1.231 2.001 -0.516
H -0.801 -2.524 -1.998
N -2.675 -1.012 -1.496

Rotational constants (GHz): 0.818, 0.226, 0.195

c1nc(CN[C@H]2CC[C@H]2O[C@H]2CCS[C@@H]3NCNC[C@H]32)n[nH]1, C14H24N6OS

46
C14H24N6OS
C -2.236 -1.029 -3.300
S -0.383 -3.509 -0.779
C 2.790 0.440 1.320
H 0.504 -2.114 0.966
N -2.456 2.508 3.972
H -0.852 -1.154 -4.744
H 0.814 0.200 -3.771
H 0.079 2.771 3.253
H -0.669 3.440 1.811
H 3.810 0.098 1.153
H -4.374 0.351 2.700
C 0.930 -2.836 0.269
H -2.577 -0.250 -2.604
C -3.591 1.841 3.997
N -1.832 -2.248 -2.594
C -0.023 -0.167 -3.174
C 1.954 0.857 0.089
H 2.393 1.998 2.911
N 0.158 1.488 1.604
H 1.168 2.942 0.420
N -1.145 -0.466 -4.059
H 0.801 -2.146 -3.002
H 2.449 -2.928 -1.251
C -0.795 -1.955 -1.617
N -2.537 1.108 2.198
N -3.657 1.005 2.950
H 2.362 -0.566 -1.928
H 3.372 2.554 1.533
O 1.006 0.008 -0.491
H 2.840 -1.869 0.102
H -0.480 1.078 0.933
H -1.131 -1.241 -0.852
C -0.517 2.509 2.379
C -1.845 2.023 2.853
H -3.057 -1.281 -3.969
C 2.577 1.879 1.847
H -0.329 0.642 -2.509
H -4.368 1.925 4.736
C 1.528 -0.995 -1.356
H 2.242 -0.277 1.926
H 1.312 -3.679 0.842
C 2.034 -2.194 -0.558
C 0.418 -1.369 -2.334
H 2.608 1.277 -0.685
H -2.632 -2.654 -2.121
C 1.337 1.984 0.929

Rotational constants (GHz): 0.323, 0.167, 0.140